# Computed proton affinities (isolated molecules, 298.15 K, ±0.5 kcal/mol)

## COC(=O)CCN=O

ion formed,atom,proton affinity (kcal/mol)
COC(=[OH+])CCN=O,O,198.2
C[OH+]C(=O)CCN=O,O,180.8

## COC(CN)N=O

ion formed,atom,proton affinity (kcal/mol)
COC(C[NH3+])N=O,N,216.7

## COCC(C)N=O

ion formed,atom,proton affinity (kcal/mol)
C[OH+]CC(C)N=O,O,195.3

## COCC(CC#N)N=O

ion formed,atom,proton affinity (kcal/mol)
COCC(CC#[NH+])N=O,N,193.8
C[OH+]CC(CC#N)N=O,O,190.8

## COCC(N=O)B(O)O

ion formed,atom,proton affinity (kcal/mol)
C[OH+]CC(N=O)B(O)O,O,200.4

## COCC(N=O)P(C)C

ion formed,atom,proton affinity (kcal/mol)
COCC(N=O)[PH+](C)C,P,224.2
C[OH+]CC(N=O)P(C)C,O,197.6

## COCC(N=O)[N+](=O)[O-]

ion formed,atom,proton affinity (kcal/mol)
C[OH+]CC(N=O)[N+](=O)[O-],O,190.2

## COCC(N=O)c1ccc(N)cc1

ion formed,atom,proton affinity (kcal/mol)
COCC(N=O)c1ccc([NH3+])cc1,N,209.4
C[OH+]CC(N=O)c1ccc(N)cc1,O,200.7